Calculated reaction enthalpies from bond strengths (gas phase, 298.15 K, bond dissociation enthalpies in kcal/mol, ±0.5 kcal/mol)

COCOC(=O)CCN + hydrogen, [H][H] → ethylamine, CCN + COCOC=O: ΔH -0.9 kcal/mol
  broken: C-C in COCOC(=O)CCN 94.1, H-H in hydrogen, [H][H] 104.1
  formed: C-H in ethylamine, CCN 101.7, C-H in COCOC=O 97.4

C=CCCC[N+](C)(C)[O-] + hydrogen peroxide, OO → allyl alcohol, C=CCO + C[N+](C)([O-])CCO: ΔH -54.2 kcal/mol
  broken: C-C in C=CCCC[N+](C)(C)[O-] 74.4, O-O in hydrogen peroxide, OO 50.1
  formed: C-O in allyl alcohol, C=CCO 79.2, C-O in C[N+](C)([O-])CCO 99.5

C=COCC=Cc1ccc(C)cc1 + hydrogen bromide, Br → Cc1ccc(Br)cc1 + C=CCOC=C: ΔH 10.6 kcal/mol
  broken: C-C in C=COCC=Cc1ccc(C)cc1 117.3, Br-H in hydrogen bromide, Br 87.2
  formed: C-Br in Cc1ccc(Br)cc1 82.4, C-H in C=CCOC=C 111.5